**Conformers (calculated, gas phase, atoms numbered as in the SMILES, hydrogens last, ±0.1 kcal/mol)**

OC[C@H]1C[C@@H]2C[C@@H]2C1

conformer,shape,energy above the lowest (kcal/mol)
1,H9-O1-C2-C3 -61°; O1-C2-C3-C4 65°,0.00
2,H9-O1-C2-C3 178°; O1-C2-C3-C4 178°,0.12
3,H9-O1-C2-C3 179°; O1-C2-C3-C4 -60°,0.33
4,H9-O1-C2-C3 65°; O1-C2-C3-C4 61°,2.93
5,H9-O1-C2-C3 -66°; O1-C2-C3-C4 67°,3.45

OC[C@@H]1C[C@@H]2CCC[C@@H]12

conformer,shape,energy above the lowest (kcal/mol)
1,H10-O1-C2-C3 -53°; O1-C2-C3-C4 172°,0.00
2,H10-O1-C2-C3 59°; O1-C2-C3-C4 -70°,0.32
3,H10-O1-C2-C3 -179°; O1-C2-C3-C4 -69°,0.66

OC[C@@H]1C[C@H]2CCC[C@@H]12

conformer,shape,energy above the lowest (kcal/mol)
1,H10-O1-C2-C3 55°; O1-C2-C3-C4 -70°,0.00
2,H10-O1-C2-C3 -179°; O1-C2-C3-C4 172°,0.17
3,H10-O1-C2-C3 178°; O1-C2-C3-C4 -71°,0.32
4,H10-O1-C2-C3 180°; O1-C2-C3-C4 52°,0.33
5,H10-O1-C2-C3 -178°; O1-C2-C3-C4 174°,2.76

OC[C@@H]1C[C@@H]2CCC[C@@H]2O1

conformer,shape,energy above the lowest (kcal/mol)
1,H11-O1-C2-C3 52°; O1-C2-C3-C4 59°,0.00
2,H11-O1-C2-C3 -50°; O1-C2-C3-C4 177°,0.46
3,H11-O1-C2-C3 -46°; O1-C2-C3-C4 171°; hydrogen bond O1-H···O10 2.22 Å,0.56
4,H11-O1-C2-C3 165°; O1-C2-C3-C4 47°,2.73
5,H11-O1-C2-C3 -174°; O1-C2-C3-C4 -68°,2.86